Vibrations (computed, isolated molecules, harmonic)

**N#C[C@](N)(F)CCl, C3H4ClFN2**

Harmonic vibrations (cm^-1): 101, 132, 199, 236, 353, 396, 430, 450, 569, 584, 780, 795, 800, 897, 1008, 1042, 1223, 1288, 1326, 1382, 1475, 1662, 2301, 3112, 3183, 3534, 3633
Zero-point energy: 197 kJ/mol
Entropy at 298.15 K (vibrations below 60 cm^-1 counted as 60): 354.5 J/(mol K)
Rotational constants (GHz): 4.345, 1.309, 1.254

**OB(O)[C@H]1CCCC[C@H]1C(F)(F)F, C7H12BF3O2**

Harmonic vibrations (cm^-1): 22, 68, 89, 119, 167, 187, 234, 253, 286, 325, 345, 392, 450, 451, 486, 524, 549, 572, 593, 644, 686, 718, 748, 808, 853, 863, 916, 931, 950, 1014, 1026, 1044, 1059, 1089, 1098, 1119, 1145, 1158, 1186, 1234, 1249, 1285, 1299, 1308, 1325, 1340, 1366, 1376, 1391, 1396, 1417, 1427, 1439, 1492, 1496, 1500, 1513, 3007, 3018, 3022, 3031, 3049, 3052, 3069, 3082, 3102, 3107, 3839, 3888
Zero-point energy: 528 kJ/mol
Entropy at 298.15 K (vibrations below 60 cm^-1 counted as 60): 456.5 J/(mol K)
Rotational constants (GHz): 1.000, 0.742, 0.540

**OB(O)[C@H]1CCCC[C@@H]1C(F)(F)F, C7H12BF3O2**

Harmonic vibrations (cm^-1): 38, 68, 84, 115, 132, 194, 230, 258, 274, 322, 347, 403, 448, 458, 484, 516, 539, 559, 568, 585, 679, 697, 787, 822, 858, 866, 896, 944, 967, 1005, 1016, 1037, 1063, 1076, 1104, 1116, 1139, 1157, 1202, 1230, 1242, 1282, 1291, 1304, 1325, 1360, 1368, 1374, 1382, 1394, 1409, 1419, 1439, 1491, 1492, 1500, 1510, 3004, 3020, 3026, 3029, 3036, 3053, 3073, 3080, 3084, 3097, 3856, 3896
Zero-point energy: 527 kJ/mol
Entropy at 298.15 K (vibrations below 60 cm^-1 counted as 60): 460.5 J/(mol K)
Rotational constants (GHz): 0.846, 0.803, 0.498

**CC(=O)NC(=C=O)CC#N, C6H6N2O2**

Harmonic vibrations (cm^-1): 34, 49, 60, 78, 112, 170, 186, 351, 358, 363, 400, 458, 522, 552, 606, 643, 709, 829, 933, 941, 957, 1020, 1060, 1214, 1246, 1286, 1325, 1405, 1430, 1467, 1476, 1493, 1508, 1770, 2201, 2296, 3059, 3060, 3116, 3137, 3166, 3612
Zero-point energy: 303 kJ/mol
Entropy at 298.15 K (vibrations below 60 cm^-1 counted as 60): 436.4 J/(mol K)
Rotational constants (GHz): 1.353, 1.129, 0.727

**CC(=O)C[P@](C)[C@]1(S(C)(=O)=O)CCNC1, C9H18NO3PS**

Harmonic vibrations (cm^-1): 59, 87, 94, 99, 118, 140, 145, 148, 182, 194, 206, 214, 232, 254, 271, 296, 303, 321, 345, 366, 372, 426, 466, 507, 540, 574, 578, 691, 712, 719, 749, 779, 794, 842, 868, 898, 903, 917, 961, 972, 983, 987, 997, 1008, 1022, 1062, 1100, 1115, 1144, 1164, 1170, 1184, 1221, 1251, 1274, 1304, 1318, 1333, 1337, 1343, 1364, 1393, 1408, 1423, 1444, 1457, 1461, 1463, 1465, 1472, 1487, 1492, 1516, 1530, 1768, 3002, 3005, 3022, 3040, 3045, 3057, 3062, 3087, 3092, 3104, 3122, 3123, 3125, 3144, 3162, 3164, 3176, 3535
Zero-point energy: 717 kJ/mol
Entropy at 298.15 K (vibrations below 60 cm^-1 counted as 60): 545.1 J/(mol K)
Rotational constants (GHz): 0.718, 0.451, 0.353

**NC/C=C/C=C/c1cccs1, C9H11NS**

Harmonic vibrations (cm^-1): 37, 54, 73, 86, 174, 180, 221, 270, 297, 338, 392, 466, 510, 533, 585, 642, 701, 705, 766, 801, 835, 861, 873, 876, 907, 914, 951, 1008, 1063, 1073, 1086, 1099, 1147, 1179, 1236, 1242, 1279, 1320, 1329, 1331, 1374, 1390, 1403, 1473, 1494, 1559, 1662, 1664, 1694, 3044, 3088, 3129, 3134, 3142, 3151, 3209, 3227, 3256, 3496, 3581
Zero-point energy: 470 kJ/mol
Entropy at 298.15 K (vibrations below 60 cm^-1 counted as 60): 446.8 J/(mol K)
Rotational constants (GHz): 3.799, 0.299, 0.282